# Calculated reaction enthalpies from bond strengths (gas phase, 298.15 K, bond dissociation enthalpies in kJ/mol, ±2 kJ/mol)

O=C(OCCO)c1cccc(Br)c1 + C -> CCCO + O=C(O)c1cccc(Br)c1
Broken: C-O in O=C(OCCO)c1cccc(Br)c1 380.9, C-H in C 438.0
Formed: C-C in CCCO 375.3, O-H in O=C(O)c1cccc(Br)c1 460.4
ΔH = 818.9 - 835.7 = -16.8 kJ/mol